Conformers, computed (isolated molecules, atoms numbered as in the SMILES, hydrogens last, machine-learned potential, ±0.1 kcal/mol)

CCCc1cccc(Cc2ccccc2)c1:

conformer	shape	relative energy (kcal/mol)
1	C1-C2-C3-C4 -64°; C2-C3-C4-C5 -76°; C7-C8-C9-C10 119°; C8-C9-C10-C11 -59°	0.00
2	C1-C2-C3-C4 65°; C2-C3-C4-C5 81°; C7-C8-C9-C10 -114°; C8-C9-C10-C11 -137°	0.04
3	C1-C2-C3-C4 179°; C2-C3-C4-C5 -85°; C7-C8-C9-C10 116°; C8-C9-C10-C11 -56°	0.24
4	C1-C2-C3-C4 64°; C2-C3-C4-C5 77°; C7-C8-C9-C10 123°; C8-C9-C10-C11 -60°	0.30
5	C1-C2-C3-C4 63°; C2-C3-C4-C5 -105°; C7-C8-C9-C10 -132°; C8-C9-C10-C11 -121°	0.34

CCCc1cccc(Cl)c1:

conformer	shape	relative energy (kcal/mol)
1	C1-C2-C3-C4 180°; C2-C3-C4-C5 -89°	0.00
2	C1-C2-C3-C4 -64°; C2-C3-C4-C5 -74°	0.04

CCCc1cccc(N)c1:

conformer	shape	relative energy (kcal/mol)
1	C1-C2-C3-C4 -64°; C2-C3-C4-C5 -74°; C7-C8-N9-H21 -156°	0.00
2	C1-C2-C3-C4 180°; C2-C3-C4-C5 -88°; C7-C8-N9-H21 -156°	0.00
3	C1-C2-C3-C4 -180°; C2-C3-C4-C5 -89°; C7-C8-N9-H21 26°	0.02
4	C1-C2-C3-C4 -176°; C2-C3-C4-C5 -15°; C7-C8-N9-H21 156°	1.14